Conformers (computed, isolated molecules, atoms numbered as in the SMILES, hydrogens last, ±0.4 kJ/mol)

C[C@@H]1SC[C@](O)(Cc2cnnnc2[Si](C)(C)C)[C@@H]1O

conformer  shape                                                                                              ΔE (kJ/mol)
1          C4-C5-O6-H26 32°; C4-C5-C7-C8 50°; C5-C7-C8-C9 65°; N12-C13-Si14-C15 119°; C5-C18-O19-H40 -176°    0.0
2          C4-C5-O6-H26 -178°; C4-C5-C7-C8 173°; C5-C7-C8-C9 78°; N12-C13-Si14-C15 113°; C5-C18-O19-H40 -80°  3.0
3          C4-C5-O6-H26 175°; C4-C5-C7-C8 175°; C5-C7-C8-C9 89°; N12-C13-Si14-C15 171°; C5-C18-O19-H40 -162°  3.7
4          C4-C5-O6-H26 37°; C4-C5-C7-C8 -171°; C5-C7-C8-C9 -47°; N12-C13-Si14-C15 -5°; C5-C18-O19-H40 -82°   8.6

FC(F)(F)OC(F)(F)c1nn[nH]n1

conformer  shape                                                    ΔE (kJ/mol)
1          F1-C2-O5-C6 79°; C2-O5-C6-F7 78°; O5-C6-C9-N10 63°       0.0
2          F1-C2-O5-C6 80°; C2-O5-C6-F7 77°; O5-C6-C9-N10 -100°     1.1
3          F1-C2-O5-C6 -160°; C2-O5-C6-F7 -48°; O5-C6-C9-N10 36°    1.3
4          F1-C2-O5-C6 -80°; C2-O5-C6-F7 159°; O5-C6-C9-N10 161°    1.9
5          F1-C2-O5-C6 -168°; C2-O5-C6-F7 -168°; O5-C6-C9-N10 101°  2.4